Bonds broken and formed, calculated (gas phase, 298.15 K, bond dissociation enthalpies in kcal/mol, ±0.5 kcal/mol)

C#Cc1cccnc1C + chlorine, ClCl -> chloromethane, CCl + C#Cc1cccnc1Cl; broken C-C in C#Cc1cccnc1C 101.4, Cl-Cl in chlorine, ClCl 57.8; formed C-Cl in chloromethane, CCl 83.6, C-Cl in C#Cc1cccnc1Cl 92.6; ΔH 159.2 - 176.2 = -17.0 kcal/mol

C#Cc1cccnc1C(F)(F)F + ammonia, N -> C#Cc1cccnc1C(N)(F)F + hydrogen fluoride, F; broken C-F in C#Cc1cccnc1C(F)(F)F 117.5, N-H in ammonia, N 107.2; formed C-N in C#Cc1cccnc1C(N)(F)F 93.0, F-H in hydrogen fluoride, F 136.3; ΔH 224.7 - 229.3 = -4.6 kcal/mol